Isomers of C11H21NO4S2 (computed, gas phase, 298.15 K, ±0.3 kcal/mol)

isomer	enthalpy above the lowest of these (kcal/mol)
O=S(=O)(CS)[C@@H]1C[C@@H]1NC[C@H]1CCO[C@H](O)CC1	1.3
O=S(=O)(CS)[C@@H]1C[C@@H]1NC[C@H]1CCO[C@@H](O)CC1	3.4
O=S(=O)(CS)[C@@H]1C[C@H]1NC[C@@H]1CCO[C@@H](O)CC1	0.0
O=S(=O)(CS)[C@@H]1C[C@H]1NC[C@@H]1CCO[C@H](O)CC1	0.9